**Conformers (calculated, gas phase, atoms numbered as in the SMILES, hydrogens last, machine-learned potential, ±0.004 eV)**

O/N=C\c1cnc[nH]1

{"conformer": "1", "shape": "H9-O1-N2-C3 180°; N2-C3-C4-C5 -180°; hydrogen bond N8-H···O1 2.09 Å", "energy_above_the_lowest_ev": 0.000}
{"conformer": "2", "shape": "H9-O1-N2-C3 -180°; N2-C3-C4-C5 0°", "energy_above_the_lowest_ev": 0.161}

O/N=C/c1cncc([C@H](/C=N/c2nc3nncnc3s2)NO)n1

{"conformer": "1", "shape": "H24-O1-N2-C3 -179°; N2-C3-C4-C5 0°; C7-C8-C9-C10 -109°; C8-C9-C10-N11 104°; C10-N11-C12-N13 33°", "energy_above_the_lowest_ev": 0.000}
{"conformer": "2", "shape": "H24-O1-N2-C3 -180°; N2-C3-C4-C5 -1°; C7-C8-C9-C10 -115°; C8-C9-C10-N11 109°; C10-N11-C12-N13 -8°", "energy_above_the_lowest_ev": 0.026}
{"conformer": "3", "shape": "H24-O1-N2-C3 -180°; N2-C3-C4-C5 2°; C7-C8-C9-C10 -150°; C8-C9-C10-N11 -141°; C10-N11-C12-N13 32°", "energy_above_the_lowest_ev": 0.031}
{"conformer": "4", "shape": "H24-O1-N2-C3 -180°; N2-C3-C4-C5 1°; C7-C8-C9-C10 -151°; C8-C9-C10-N11 -139°; C10-N11-C12-N13 35°", "energy_above_the_lowest_ev": 0.031}
{"conformer": "5", "shape": "H24-O1-N2-C3 -180°; N2-C3-C4-C5 0°; C7-C8-C9-C10 -111°; C8-C9-C10-N11 100°; C10-N11-C12-N13 29°", "energy_above_the_lowest_ev": 0.035}

O/N=C\c1cncc([C@H](/C=N\c2nc3nncnc3s2)NO)n1

{"conformer": "1", "shape": "H24-O1-N2-C3 180°; N2-C3-C4-C5 -2°; C7-C8-C9-C10 -110°; C8-C9-C10-N11 109°; C10-N11-C12-N13 -46°", "energy_above_the_lowest_ev": 0.000}
{"conformer": "2", "shape": "H24-O1-N2-C3 -179°; N2-C3-C4-C5 0°; C7-C8-C9-C10 -159°; C8-C9-C10-N11 -144°; C10-N11-C12-N13 89°; hydrogen bond O22-H···N13 1.94 Å", "energy_above_the_lowest_ev": 0.062}
{"conformer": "3", "shape": "H24-O1-N2-C3 180°; N2-C3-C4-C5 2°; C7-C8-C9-C10 97°; C8-C9-C10-N11 146°; C10-N11-C12-N13 56°; hydrogen bond N21-H···N13 2.28 Å", "energy_above_the_lowest_ev": 0.066}
{"conformer": "4", "shape": "H24-O1-N2-C3 179°; N2-C3-C4-C5 9°; C7-C8-C9-C10 -71°; C8-C9-C10-N11 -46°; C10-N11-C12-N13 -69°", "energy_above_the_lowest_ev": 0.078}
{"conformer": "5", "shape": "H24-O1-N2-C3 0°; N2-C3-C4-C5 179°; C7-C8-C9-C10 -135°; C8-C9-C10-N11 48°; C10-N11-C12-N13 52°; hydrogen bond O1-H···N23 1.78 Å", "energy_above_the_lowest_ev": 0.086}